# Computed bonds broken and formed (isolated molecules, 298.15 K, bond dissociation enthalpies in kJ/mol, from a machine-learned potential, ±3 kJ/mol)

Cc1cccc(NC(=O)CCc2ccccc2)c1 + hydrogen bromide (Br) -> Cc1cccc(Br)c1 + NC(=O)CCc1ccccc1: ΔH 16.5 kJ/mol
  broken: C-N in Cc1cccc(NC(=O)CCc2ccccc2)c1 465.5, Br-H in hydrogen bromide (Br) 364.7
  formed: C-Br in Cc1cccc(Br)c1 343.8, N-H in NC(=O)CCc1ccccc1 469.9